## Reaction enthalpies from bond strengths (calculated, gas phase, 298.15 K, bond dissociation enthalpies in kcal/mol, from a machine-learned potential, ±0.7 kcal/mol)

O=CC(CCc1ccccc1)c1ccc(Cl)cc1 + ClCl (chlorine) → O=CC(CCc1ccccc1)c1ccc(Cl)cc1Cl + Cl (hydrogen chloride); broken C-H in O=CC(CCc1ccccc1)c1ccc(Cl)cc1 112.3, Cl-Cl in ClCl (chlorine) 57.8; formed C-Cl in O=CC(CCc1ccccc1)c1ccc(Cl)cc1Cl 96.0, H-Cl in Cl (hydrogen chloride) 103.0; ΔH 170.1 - 199.0 = -28.9 kcal/mol